# Isomers (calculated, gas phase, 298.15 K)

## C10H17BFNO3S (±1.1 kJ/mol)

isomer: enthalpy above the lowest of these (kJ/mol)
O/N=C/[C@@H]1CC[C@@H]2[C@H](S)[C@H](B(O)O)[C@]2(CF)C1: 0.0
O/N=C/[C@@H]1CC[C@@H]2[C@@H](S)[C@H](B(O)O)[C@@]2(CF)C1: 45.4
O/N=C/[C@@H]1CC[C@@H]2[C@@H](S)[C@@H](B(O)O)[C@@]2(CF)C1: 47.4
O/N=C/[C@@H]1CC[C@@H]2[C@H](S)[C@@H](B(O)O)[C@@]2(CF)C1: 60.9

## C18H19F3NOP (±1.4 kJ/mol)

C[C@@H]1C[C@H]1/N=C/c1ccc2ccc(P(C)C)c(OC(F)(F)F)c2c1: 0.0
C[C@@H]1C[C@@H]1/N=C/c1ccc2ccc(P(C)C)c(OC(F)(F)F)c2c1: 2.6
C[C@@H]1C[C@H]1/N=C\c1ccc2ccc(P(C)C)c(OC(F)(F)F)c2c1: 22.9
C[C@@H]1C[C@@H]1/N=C\c1ccc2ccc(P(C)C)c(OC(F)(F)F)c2c1: 26.1

## C6H6O3 (±0.8 kJ/mol)

C=C/C=C/C(=O)C(=O)O: 0.0
C=C/C=C\C(=O)C(=O)O: 7.5

## C15H21N7O (±4 kJ/mol)

NCc1ccc(C(=O)Nc2nc3c([nH]2)CNCC3)c(C(N)N)c1: 0.0
O=C(N/C(=N\c1ncc[nH]1)c1nc[nH]n1)C1CCCCCCC1: 65.9
CN(C(=O)[C@@H](N)NCN1CCCC1)c1ccc2nncnc2c1: 203.2
O/N=C/[C@@]12CCCN[C@@H](NCn3nc4ccncc4n3)[C@@H]1CC2: 408.9

## C12H22BNO3S (±3 kJ/mol)

CC[C@@H]1C[C@@H]2OCC[C@H]2[C@@H]2CS[C@]2(NB(O)O)C1: 0.0
OB(O/C=C\C1CCOCC1)S[C@@H]1CCCNC1: 99.7

## C13H22BN5O4 (±1.4 kJ/mol)

CN(c1nnc(C(N)=O)n1CCO)[C@@H]1C[C@H](B(O)O)[C@@H]2CC[C@@H]21: 0.0
CN(c1nnc(C(N)=O)n1CCO)[C@@H]1C[C@@H](B(O)O)[C@H]2CC[C@H]21: 8.9

## C16H24BrNOS2 (±1.3 kJ/mol)

CS[C@@H]1C[C@@H](C(=O)N[C@]23CCCC[C@H]2CS3)[C@H](Br)[C@H]2C[C@H]21: 0.0
CS[C@@H]1C[C@@H](C(=O)N[C@]23CCCC[C@@H]2CS3)[C@@H](Br)[C@H]2C[C@H]21: 28.8
CS[C@@H]1C[C@@H](C(=O)N[C@@]23CCCC[C@@H]2CS3)[C@H](Br)[C@@H]2C[C@H]21: 109.9
CS[C@@H]1C[C@@H](C(=O)N[C@]23CCCC[C@H]2CS3)[C@@H](Br)[C@@H]2C[C@H]21: 110.1

## C14H17N (±1 kJ/mol)

C1=C[C@@H](C2CC2)[C@H](c2ccncc2)CC1: 0.0
C1=C[C@@H](C2CC2)[C@@H](c2ccncc2)CC1: 5.4